**Enthalpies of homolysis, computed (isolated molecules, 298.15 K, ±0.6 kcal/mol)**

CC(=O)OCC(=O)OCCc1ccccc1

bond	radicals formed	enthalpy of homolysis (kcal/mol)
C-H	CC(=O)OCC(=O)OCCc1cc[c]cc1 + hydrogen atom, [H]	112.3
C-H	CC(=O)OCC(=O)OCCc1c[c]ccc1 + hydrogen atom, [H]	112.0
C-H	CC(=O)OCC(=O)OCCc1[c]cccc1 + hydrogen atom, [H]	112.0
C-C	[CH2]COC(=O)COC(C)=O + phenyl radical, [c]1ccccc1	104.7
C-O	acetyl radical, C[C]=O + [O]CC(=O)OCCc1ccccc1	102.4
C-O	CC(=O)OC[C]=O + [O]CCc1ccccc1	101.3
C-H	CC(=O)OCC(=O)O[CH]Cc1ccccc1 + hydrogen atom, [H]	99.7
C-H	[CH2]C(=O)OCC(=O)OCCc1ccccc1 + hydrogen atom, [H]	98.3
C-C	methyl radical, [CH3] + O=[C]OCC(=O)OCCc1ccccc1	96.5
C-H	CC(=O)O[CH]C(=O)OCCc1ccccc1 + hydrogen atom, [H]	93.9
C-O	CC(=O)OCC([O])=O + [CH2]Cc1ccccc1	93.2
C-C	[CH2]OC(C)=O + O=[C]OCCc1ccccc1	91.6
C-H	CC(=O)OCC(=O)OC[CH]c1ccccc1 + hydrogen atom, [H]	90.0
C-O	CC([O])=O + [CH2]C(=O)OCCc1ccccc1	83.6
C-C	[CH2]OC(=O)COC(C)=O + benzyl radical, [CH2]c1ccccc1	79.1

CC(=O)OCC(=O)OCCl

bond	radicals formed	enthalpy of homolysis (kcal/mol)
C-O	acetyl radical, C[C]=O + [O]CC(=O)OCCl	100.5
C-H	[CH2]C(=O)OCC(=O)OCCl + hydrogen atom, [H]	98.8
C-H	CC(=O)OCC(=O)O[CH]Cl + hydrogen atom, [H]	97.3
C-C	methyl radical, [CH3] + O=[C]OCC(=O)OCCl	95.1
C-O	CC(=O)OC[C]=O + [O]CCl	94.8
C-H	CC(=O)O[CH]C(=O)OCCl + hydrogen atom, [H]	91.0
C-C	[CH2]OC(C)=O + O=[C]OCCl	89.9
C-O	CC(=O)OCC([O])=O + [CH2]Cl	86.3
C-Cl	[CH2]OC(=O)COC(C)=O + chlorine atom, [Cl]	81.0
C-O	CC([O])=O + [CH2]C(=O)OCCl	80.8